Calculated enthalpies of isomers (isolated molecules, 298.15 K)

C7H14ClNO (±1.9 kJ/mol):

| isomer | ΔH relative to the lowest isomer listed (kJ/mol) |
| --- | --- |
| CC(C)[C@H](Cl)CCC(N)=O | 0 |
| CC(C)COC(=N)CCCl | 98 |

C7H10F2O2 (±0.9 kJ/mol):

| isomer | ΔH relative to the lowest isomer listed (kJ/mol) |
| --- | --- |
| C=C(CO)CO/C=C/C(F)F | 0 |
| C=C(CO)CO/C=C\C(F)F | 7 |

C8H10N2OS (±0.9 kJ/mol):

| isomer | ΔH relative to the lowest isomer listed (kJ/mol) |
| --- | --- |
| NC[C@H]1C(=O)N[C@@H]1c1cccs1 | 0 |
| NC[C@H]1C(=O)N[C@H]1c1cccs1 | 6 |

C7H8OS (±0.8 kJ/mol):

| isomer | ΔH relative to the lowest isomer listed (kJ/mol) |
| --- | --- |
| C#CCCC(=O)/C=C\S | 0 |
| C#CCCC(=O)/C=C/S | 8 |

C6H8F2O3 (±0.9 kJ/mol):

| isomer | ΔH relative to the lowest isomer listed (kJ/mol) |
| --- | --- |
| CC(=O)O[C@H](O)/C=C/C(F)F | 0 |
| CC(=O)O[C@H](O)/C=C\C(F)F | 9 |

C15H27NS (±1.1 kJ/mol):

| isomer | ΔH relative to the lowest isomer listed (kJ/mol) |
| --- | --- |
| C1CCC[C@H]2N[C@H]3CCCS[C@@H]3CC[C@H]2CC1 | 0 |
| C1CCC[C@H]2N[C@H]3CCCS[C@H]3CC[C@@H]2CC1 | 10 |
| C1CCC[C@H]2N[C@H]3CCCS[C@@H]3CC[C@@H]2CC1 | 10 |
| C1CCC[C@H]2N[C@H]3CCCS[C@H]3CC[C@H]2CC1 | 25 |